## Computed reaction energies (isolated molecules, 298.15 K, ±0.017 to 0.05 eV)

{"reaction": "O=Cc1ccc2c(C3CC3)c[nH]c2c1 + hydrogen cyanide (C#N) -> N#CC(O)c1ccc2c(C3CC3)c[nH]c2c1", "type": "addition of hydrogen cyanide to the carbonyl group", "heat_of_reaction_ev": -0.375, "delta_g_ev": 0.099}
{"reaction": "O=Cc1ccc2c(C3CC3)c[nH]c2c1 + methanol (CO) -> COC(O)c1ccc2c(C3CC3)c[nH]c2c1", "type": "addition of methanol to the carbonyl group", "heat_of_reaction_ev": -0.298, "delta_g_ev": 0.250}
{"reaction": "O=Cc1ccc2c(C3CC3)c[nH]c2c1 + chlorine (ClCl) -> O=Cc1ccc2c(C3CC3)c(Cl)[nH]c2c1 + hydrogen chloride (Cl)", "type": "chlorination of the aromatic ring", "heat_of_reaction_ev": -1.212, "delta_g_ev": -1.193}
{"reaction": "O=Cc1ccc2c(C3CC3)c[nH]c2c1 + hydrogen ([H][H]) -> CCCc1c[nH]c2cc(C=O)ccc12", "type": "opening of the three-membered ring with hydrogen", "heat_of_reaction_ev": -1.568, "delta_g_ev": -1.226}
{"reaction": "O=Cc1ccc2c(C3CC3)c[nH]c2c1 + hydrogen ([H][H]) -> OCc1ccc2c(C3CC3)c[nH]c2c1", "type": "hydrogenation of the C=O bond", "heat_of_reaction_ev": -0.524, "delta_g_ev": -0.169}
{"reaction": "O=Cc1ccc2c(C3CC3)c[nH]c2c1 + methylamine (CN) -> CN=Cc1ccc2c(C3CC3)c[nH]c2c1 + water (O)", "type": "imine formation with methylamine", "heat_of_reaction_ev": -0.182, "delta_g_ev": -0.125}
{"reaction": "O=Cc1ccc2c(C3CC3)c[nH]c2c1 + water (O) -> OC(O)c1ccc2c(C3CC3)c[nH]c2c1", "type": "hydration of the carbonyl group", "heat_of_reaction_ev": -0.091, "delta_g_ev": 0.397}
{"reaction": "O=Cc1ccc2c(C3CC3)c[nH]c2c1 + hydrogen ([H][H]) -> CC(C)c1c[nH]c2cc(C=O)ccc12", "type": "opening of the three-membered ring with hydrogen", "heat_of_reaction_ev": -1.616, "delta_g_ev": -1.263}
{"reaction": "COC1CNC1=O + chlorine (ClCl) -> O=C1NCC1OCCl + hydrogen chloride (Cl)", "type": "chlorination of a saturated carbon", "heat_of_reaction_ev": -1.381, "delta_g_ev": -1.353}
{"reaction": "COC1CNC1=O + chlorine (ClCl) -> COC1C(=O)NC1Cl + hydrogen chloride (Cl)", "type": "chlorination of a saturated carbon", "heat_of_reaction_ev": -1.331, "delta_g_ev": -1.314}
{"reaction": "CCNC + methane (C) -> ethane (CC) + dimethylamine (CNC)", "type": "exchange of groups with methane", "heat_of_reaction_ev": 0.196, "delta_g_ev": 0.165}
{"reaction": "CCNC + chlorine (ClCl) -> CNC(C)Cl + hydrogen chloride (Cl)", "type": "chlorination of a saturated carbon", "heat_of_reaction_ev": -1.620, "delta_g_ev": -1.593}
{"reaction": "CCNC + chlorine (ClCl) -> CNCCCl + hydrogen chloride (Cl)", "type": "chlorination of a saturated carbon", "heat_of_reaction_ev": -1.271, "delta_g_ev": -1.250}
{"reaction": "COC(=O)COC(=O)NCCc1ccccc1 + water (O) -> COC(=O)CO + O=C(O)NCCc1ccccc1", "type": "hydrolysis of the C(=O)-O bond", "heat_of_reaction_ev": 0.062, "delta_g_ev": -0.063}
{"reaction": "COC(=O)COC(=O)NCCc1ccccc1 + nitric acid (O[N+](=O)[O-]) -> COC(=O)COC(=O)NCCc1ccccc1[N+](=O)[O-] + water (O)", "type": "nitration of the aromatic ring with nitric acid", "heat_of_reaction_ev": -1.239, "delta_g_ev": -1.166}
{"reaction": "COC(=O)COC(=O)NCCc1ccccc1 + chlorine (ClCl) -> COC(=O)COC(=O)NCCc1ccc(Cl)cc1 + hydrogen chloride (Cl)", "type": "chlorination of the aromatic ring", "heat_of_reaction_ev": -1.222, "delta_g_ev": -1.230}
{"reaction": "COC(=O)COC(=O)NCCc1ccccc1 + water (O) -> COC(=O)COC(=O)O + NCCc1ccccc1", "type": "hydrolysis of the C(=O)-N bond", "heat_of_reaction_ev": 0.460, "delta_g_ev": 0.344}
{"reaction": "COC(=O)COC(=O)NCCc1ccccc1 + methane (C) -> CCOC(=O)NCCc1ccccc1 + methyl formate (COC=O)", "type": "exchange of groups with methane", "heat_of_reaction_ev": 0.288, "delta_g_ev": 0.159}
{"reaction": "COC(=O)COC(=O)NCCc1ccccc1 + methane (C) -> COC(=O)NCCc1ccccc1 + methyl acetate (COC(C)=O)", "type": "exchange of groups with methane", "heat_of_reaction_ev": 0.110, "delta_g_ev": -0.071}
{"reaction": "COC(=O)COC(=O)NCCc1ccccc1 + chlorine (ClCl) -> COC(=O)COC(=O)NCCc1ccccc1Cl + hydrogen chloride (Cl)", "type": "chlorination of the aromatic ring", "heat_of_reaction_ev": -1.259, "delta_g_ev": -1.253}
{"reaction": "COC(=O)COC(=O)NCCc1ccccc1 + chlorine (ClCl) -> O=C(COC(=O)NCCc1ccccc1)OCCl + hydrogen chloride (Cl)", "type": "chlorination of a saturated carbon", "heat_of_reaction_ev": -1.165, "delta_g_ev": -1.158}
{"reaction": "OCC1CN(S)CCO1 -> O=CC1CN(S)CCO1 + hydrogen ([H][H])", "type": "loss of hydrogen from the alcohol", "heat_of_reaction_ev": 0.898, "delta_g_ev": 0.498}
{"reaction": "OCC1CN(S)CCO1 + chlorine (ClCl) -> OCC1OCCN(S)C1Cl + hydrogen chloride (Cl)", "type": "chlorination of a saturated carbon", "heat_of_reaction_ev": -1.420, "delta_g_ev": -1.387}
{"reaction": "OCC1CN(S)CCO1 -> C=C1CN(S)CCO1 + water (O)", "type": "loss of water", "heat_of_reaction_ev": 0.399, "delta_g_ev": -0.092}
{"reaction": "OCC1CN(S)CCO1 + methane (C) -> CC1CN(S)CCO1 + methanol (CO)", "type": "exchange of groups with methane", "heat_of_reaction_ev": 0.255, "delta_g_ev": 0.163}
{"reaction": "OCC1CN(S)CCO1 + chlorine (ClCl) -> OCC1(Cl)CN(S)CCO1 + hydrogen chloride (Cl)", "type": "chlorination of a saturated carbon", "heat_of_reaction_ev": -1.452, "delta_g_ev": -1.412}
{"reaction": "C[Si](C)(C)c1cnc(O)cn1 + chlorine (ClCl) -> C[Si](C)(CCl)c1cnc(O)cn1 + hydrogen chloride (Cl)", "type": "chlorination of a saturated carbon", "heat_of_reaction_ev": -1.089, "delta_g_ev": -1.065}
{"reaction": "C[Si](C)(C)c1cnc(O)cn1 + chlorine (ClCl) -> C[Si](C)(C)c1ncc(O)nc1Cl + hydrogen chloride (Cl)", "type": "chlorination of the aromatic ring", "heat_of_reaction_ev": -1.293, "delta_g_ev": -1.260}
{"reaction": "C[Si](C)(C)c1cnc(O)cn1 + chlorine (ClCl) -> C[Si](C)(C)c1cnc(O)c(Cl)n1 + hydrogen chloride (Cl)", "type": "chlorination of the aromatic ring", "heat_of_reaction_ev": -1.267, "delta_g_ev": -1.240}
{"reaction": "C[Si](C)(C)c1cnc(O)cn1 + nitric acid (O[N+](=O)[O-]) -> C[Si](C)(C)c1cnc(O)c([N+](=O)[O-])n1 + water (O)", "type": "nitration of the aromatic ring with nitric acid", "heat_of_reaction_ev": -1.181, "delta_g_ev": -1.099}
{"reaction": "C[Si](C)(C)c1cnc(O)cn1 + nitric acid (O[N+](=O)[O-]) -> C[Si](C)(C)c1ncc(O)nc1[N+](=O)[O-] + water (O)", "type": "nitration of the aromatic ring with nitric acid", "heat_of_reaction_ev": -1.138, "delta_g_ev": -1.067}